Calculated tautomeric equilibria (isolated molecules, 298.15 K, from a machine-learned potential, ±1.7 kJ/mol)

| tautomer A | tautomer B | ΔH (A to B) (kJ/mol) | ΔG (A to B) (kJ/mol) |
| --- | --- | --- | --- |
| CN(C)CNC(=O)CS | CN(C)CNC(O)=CS | 84.4 | 85.4 |
| CN(C)CNC(=O)CS | CN(C)CNC(O)C=S | 119.3 | 124.7 |
| CN(C)CNC(=O)CS | CN(C)CN=C(O)CS | 45.5 | 47.4 |